Distorted molecules: calculated forces (eV/Å, ±0.009) and positions (Å); atoms in the order of the SMILES, hydrogens last

C[S@](=O)c1ccc(Cl)[nH]1:

Energy above the relaxed shape: 0.574 eV

atom Fx Fy Fz x y z
C1 0.004 0.001 0.008 1.505 -1.752 -0.821
S2 0.023 0.003 -0.024 0.711 -0.407 -1.712
O3 -0.020 -0.014 0.008 1.740 0.659 -1.842
C4 0.009 0.040 0.030 -0.328 0.155 -0.401
C5 -0.165 -0.089 0.021 -1.552 -0.230 0.093
C6 -3.310 -0.027 2.312 -1.857 0.648 1.167
C7 -0.113 0.092 0.172 -0.808 1.531 1.263
Cl8 0.005 -0.019 -0.024 -0.576 2.848 2.320
N9 -0.036 -0.022 0.013 0.121 1.226 0.318
H10 0.000 -0.003 -0.004 2.241 -2.185 -1.494
H11 -0.004 -0.001 -0.003 1.984 -1.341 0.064
H12 0.000 0.001 0.002 0.750 -2.489 -0.554
H13 0.007 0.003 0.002 -2.157 -1.041 -0.271
H14 3.591 0.027 -2.509 -2.911 0.647 1.910
H15 0.010 0.009 -0.004 0.962 1.732 0.085

Bond to hydrogen, length, relaxed length, force on H away from its neighbour:
C1–H10 1.087 1.087 0.004
C1–H11 1.087 1.087 -0.005
C1–H12 1.088 1.088 0.000
C5–H13 1.075 1.075 -0.007
C6–H14 1.290 1.076 -4.381
N9–H15 1.009 1.009 0.014

C#CC(=C)CO/C=C\NC(C)=O:

Energy above the relaxed shape: 2.101 eV

atom Fx Fy Fz x y z
C1 2.881 -5.288 4.936 1.500 -3.656 3.395
C2 -4.119 6.500 -4.794 1.065 -2.875 2.674
C3 7.908 -3.133 1.718 0.432 -1.738 1.852
C4 -5.223 2.410 -1.737 -0.769 -1.771 1.484
C5 -2.045 1.814 -2.094 1.604 -0.949 1.275
O6 0.542 -0.585 1.735 1.127 0.065 0.281
C7 3.836 -4.195 3.530 0.849 -0.417 -0.953
C8 -4.404 4.944 -4.487 0.112 0.181 -1.753
N9 0.011 0.065 -0.274 -0.490 1.445 -1.385
C10 0.609 -1.448 3.203 -1.248 2.241 -2.295
C11 3.029 1.380 -6.664 -1.863 3.466 -1.675
O12 -0.041 -0.318 -1.639 -1.475 1.878 -3.405
H13 -0.216 0.607 -0.765 1.859 -4.385 4.119
H14 -0.204 -0.739 0.186 -1.524 -2.374 1.924
H15 0.377 -0.866 0.226 -1.155 -0.928 0.867
H16 -0.142 -0.998 -0.184 2.392 -1.491 0.782
H17 0.288 0.711 1.250 2.110 -0.359 1.982
H18 0.095 0.061 0.169 1.297 -1.365 -1.233
H19 -0.048 0.127 0.649 -0.046 -0.125 -2.792
H20 -0.328 -0.230 -1.316 -0.292 1.759 -0.416
H21 -1.798 -1.711 1.704 -1.256 4.330 -2.305
H22 -1.730 0.311 -0.273 -2.858 3.472 -1.973
H23 0.722 0.583 4.920 -1.680 3.584 -0.723

Bond to hydrogen, length, relaxed length, force on H away from its neighbour:
C1–H13 1.088 1.063 -0.987
C4–H14 1.062 1.080 0.642
C4–H15 1.114 1.079 -0.911
C5–H16 1.076 1.095 0.483
C5–H17 1.051 1.089 1.379
C7–H18 1.085 1.081 -0.058
C8–H19 1.095 1.076 -0.645
N9–H20 1.038 1.004 -1.361
C11–H21 1.230 1.088 -2.963
C11–H22 1.039 1.085 1.737
C11–H23 0.977 1.087 5.002